**Calculated vibrations of CS(=O)(=O)[C@]1(O)NCN[C@H]1C[C@H](CN)Cc1ncnc(O)n1, C11H20N6O4S (isolated molecules, harmonic)**

Frequencies (harmonic, cm-1): 14, 16, 39, 54, 85, 96, 114, 136, 148, 168, 185, 187, 201, 213, 231, 239, 264, 289, 316, 328, 338, 352, 372, 414, 430, 450, 459, 486, 498, 513, 540, 558, 584, 594, 602, 634, 651, 714, 730, 752, 819, 825, 834, 850, 882, 892, 933, 942, 968, 974, 987, 1003, 1006, 1016, 1020, 1024, 1029, 1045, 1068, 1086, 1099, 1131, 1139, 1143, 1154, 1169, 1178, 1192, 1220, 1233, 1253, 1267, 1283, 1295, 1309, 1323, 1334, 1340, 1342, 1344, 1384, 1389, 1397, 1408, 1425, 1433, 1439, 1448, 1463, 1464, 1474, 1485, 1493, 1498, 1516, 1517, 1537, 1609, 1633, 1655, 2978, 3008, 3018, 3039, 3044, 3057, 3070, 3074, 3092, 3107, 3116, 3121, 3173, 3192, 3198, 3480, 3520, 3527, 3578, 3778
Zero-point energy: 908 kJ/mol
Entropy at 298.15 K (vibrations below 60 cm^-1 counted as 60): 621.7 J/(mol K)
Rotational constants (GHz): 0.475, 0.155, 0.141